## Computed conformers of CO[C@@H]1CC[C@H](CO)[C@H](O)N1C(=O)Nc1ccsc1 (isolated molecules, atoms numbered as in the SMILES, hydrogens last, machine-learned potential, ±0.1 kcal/mol)

| conformer | shape | energy above the lowest (kcal/mol) |
| --- | --- | --- |
| 1 | C1-O2-C3-C4 -176°; C5-C6-C7-O8 -57°; C6-C7-O8-H31 -176°; C6-C9-O10-H33 8°; C9-N11-C12-O13 169°; hydrogen bond O10-H···O8 1.86 Å; hydrogen bond N14-H···O10 2.11 Å | 0.00 |
| 2 | C1-O2-C3-C4 -68°; C5-C6-C7-O8 157°; C6-C7-O8-H31 58°; C6-C9-O10-H33 173°; C9-N11-C12-O13 -2°; hydrogen bond O8-H···O10 2.02 Å; hydrogen bond O10-H···O13 1.94 Å; hydrogen bond N14-H···O2 1.91 Å | 2.45 |
| 3 | C1-O2-C3-C4 -65°; C5-C6-C7-O8 62°; C6-C7-O8-H31 71°; C6-C9-O10-H33 -84°; C9-N11-C12-O13 42°; hydrogen bond O10-H···O2 2.12 Å; hydrogen bond N14-H···O2 2.17 Å | 2.70 |
| 4 | C1-O2-C3-C4 -69°; C5-C6-C7-O8 161°; C6-C7-O8-H31 55°; C6-C9-O10-H33 -173°; C9-N11-C12-O13 11°; hydrogen bond O8-H···O10 1.95 Å; hydrogen bond O10-H···O13 1.81 Å; hydrogen bond N14-H···O2 2.13 Å | 3.07 |
| 5 | C1-O2-C3-C4 -68°; C5-C6-C7-O8 161°; C6-C7-O8-H31 55°; C6-C9-O10-H33 -173°; C9-N11-C12-O13 10°; hydrogen bond O8-H···O10 1.95 Å; hydrogen bond O10-H···O13 1.80 Å; hydrogen bond N14-H···O2 2.13 Å | 4.01 |